# Geometry and vibrations, calculated (isolated molecules, Å, at the energy minimum)

## C[C@@H]([C@@H]1CCCC[C@H](O)C1)[C@@H]1CCOc2nnccc21, C16H24N2O2

Harmonic vibrations (cm^-1): 28, 44, 55, 79, 90, 140, 151, 167, 181, 206, 239, 244, 282, 286, 301, 312, 337, 353, 358, 393, 416, 426, 467, 490, 508, 514, 525, 568, 576, 605, 643, 668, 757, 768, 793, 814, 844, 862, 871, 875, 882, 904, 912, 932, 968, 977, 983, 1012, 1024, 1038, 1049, 1057, 1068, 1079, 1090, 1095, 1116, 1125, 1137, 1153, 1170, 1176, 1188, 1196, 1219, 1238, 1243, 1250, 1265, 1275, 1284, 1291, 1295, 1305, 1318, 1334, 1346, 1362, 1370, 1374, 1380, 1382, 1395, 1402, 1407, 1409, 1414, 1420, 1424, 1450, 1476, 1487, 1490, 1496, 1498, 1500, 1507, 1513, 1518, 1530, 1596, 1633, 2965, 3003, 3009, 3012, 3020, 3022, 3032, 3034, 3040, 3042, 3043, 3055, 3064, 3069, 3076, 3080, 3088, 3112, 3115, 3118, 3129, 3182, 3202, 3838
Zero-point energy: 1017 kJ/mol
Entropy at 298.15 K (vibrations below 60 cm^-1 counted as 60): 566.3 J/(mol K)
Rotational constants (GHz): 0.746, 0.169, 0.165

44
C16H24N2O2
H 2.1011 1.4629 -1.5175
C -1.1567 1.2806 2.7986
C 2.4640 -0.6346 -3.0882
H 1.4399 -1.9516 1.1546
C -0.5776 0.4305 0.4646
H 1.0622 2.4011 -0.4594
C -2.6702 1.3630 2.7433
H 1.5210 0.0784 0.3746
C 3.7353 -0.9610 -3.5532
H -3.9212 0.8619 -0.4115
O 2.5975 -2.8871 -0.2621
C -3.0748 1.0886 0.2385
C 2.0125 -1.2242 -1.9281
H -2.0322 -0.4367 -0.8514
C 0.6686 -0.9585 -1.3044
H -3.0256 2.1786 0.2961
O -0.7715 2.2159 3.8013
H -0.6941 -2.1729 -0.0987
C -0.4403 1.5707 1.4827
C -3.3450 0.5478 1.6439
H 0.6209 1.7005 1.7204
H 0.1355 -3.0404 -1.3808
C 1.0933 1.5315 -1.1136
N 4.5313 -1.8277 -2.9380
H -0.6940 -0.4810 1.0601
C 0.2557 -2.2639 -0.6228
H 1.8449 0.0711 -3.6263
H -3.0482 1.0605 3.7208
H 0.4126 1.7149 -1.9463
H -3.0545 -0.5055 1.7100
H -0.8709 0.2680 3.1157
H -4.4192 0.5752 1.8304
C 2.8979 -2.1560 -1.3545
H 4.1422 -0.5170 -4.4504
C -1.8119 0.5505 -0.4364
H 1.0846 -3.6472 0.8169
C 1.3245 -2.6910 0.3589
N 4.1013 -2.4383 -1.8384
C 0.7207 0.2608 -0.3512
H 0.1814 2.1748 3.9025
H -2.9352 2.4161 2.6166
H -0.0371 -0.7273 -2.1068
H -1.5826 1.1926 -1.2899
H -0.7859 2.5253 1.0794

## C[C@@H]([C@@H]1CCCC[C@H](O)C1)[C@H]1CCOc2nnccc21, C16H24N2O2

Harmonic vibrations (cm^-1): 28, 38, 48, 86, 101, 120, 145, 165, 177, 194, 219, 234, 252, 287, 301, 310, 330, 338, 360, 394, 414, 430, 449, 462, 484, 514, 545, 573, 577, 610, 630, 664, 746, 752, 803, 820, 840, 859, 862, 874, 892, 916, 925, 937, 967, 978, 987, 1017, 1035, 1040, 1053, 1060, 1066, 1071, 1084, 1113, 1119, 1133, 1143, 1150, 1157, 1179, 1191, 1214, 1216, 1230, 1236, 1251, 1266, 1275, 1283, 1297, 1310, 1317, 1325, 1339, 1342, 1349, 1360, 1371, 1384, 1386, 1392, 1396, 1403, 1407, 1420, 1421, 1422, 1438, 1474, 1483, 1489, 1490, 1496, 1506, 1509, 1514, 1520, 1521, 1591, 1628, 2983, 2988, 3011, 3013, 3019, 3021, 3024, 3030, 3037, 3038, 3040, 3052, 3061, 3071, 3084, 3088, 3101, 3103, 3112, 3130, 3131, 3188, 3205, 3840
Zero-point energy: 1016 kJ/mol
Entropy at 298.15 K (vibrations below 60 cm^-1 counted as 60): 570.3 J/(mol K)
Rotational constants (GHz): 0.711, 0.167, 0.158

44
C16H24N2O2
H 1.9394 -0.3035 0.5098
N -1.2516 -1.5310 -5.3309
H -1.5673 -1.7616 0.6676
H 0.0673 3.4195 2.7585
H -0.3995 2.7167 0.6383
C 0.3554 2.0793 1.0942
H -0.3371 1.7603 3.0961
H 0.7095 -1.3892 1.1246
H 0.2832 -1.6084 -0.8401
O -2.6298 -2.7119 -2.3703
H 0.8557 -0.2717 3.3468
H 1.6280 2.2036 4.3334
H 0.8641 0.0481 -3.2590
H -1.1455 2.3990 -1.2618
H 3.0906 1.1592 1.8948
C 1.0939 -0.3719 1.2036
H 0.3668 -0.3395 -5.6733
C -1.4642 1.3638 -1.1664
C -1.7986 -1.5975 -0.3855
C 0.3974 2.3933 2.5918
C -1.7797 -2.0066 -3.1461
H -0.9075 0.3886 1.3372
H -3.0418 -3.3677 -0.5212
C 1.7656 2.2220 3.2504
C -2.1971 -2.9071 -1.0249
H 0.5913 0.7629 -1.2649
H 1.3070 2.3430 0.6200
C 0.0409 -0.5894 -3.5505
H -1.8585 1.0590 -2.1351
C 0.0083 0.6192 0.7779
O 2.4431 -1.4534 2.7529
C 1.6681 -0.2621 2.6093
C -0.2350 -0.7932 -4.8991
H 3.2864 0.7489 3.5792
H -1.3594 -3.6113 -1.0209
C 2.5361 0.9738 2.8170
N -2.0222 -2.1496 -4.4426
C -0.7654 -1.1928 -2.6076
H 2.9172 -1.4030 3.5850
H 2.3796 3.0986 3.0357
H -2.6487 -0.9152 -0.4371
C -0.3113 0.4553 -0.7259
C -0.5912 -1.0126 -1.1140
H -2.2838 1.3360 -0.4468